## Conformers of Sc1cc2cccc(-c3ccccc3)c2[nH]1 (computed, gas phase, atoms numbered as in the SMILES, hydrogens last, ±0.1 kcal/mol)

| conformer | shape | ΔE (kcal/mol) |
| --- | --- | --- |
| 1 | H17-S1-C2-C3 100°; C7-C8-C9-C10 -46° | 0.00 |
| 2 | H17-S1-C2-C3 101°; C7-C8-C9-C10 -134° | 0.03 |
| 3 | H17-S1-C2-C3 0°; C7-C8-C9-C10 89° | 3.40 |